**Conformers, calculated (gas phase, atoms numbered as in the SMILES, hydrogens last, machine-learned potential, ±0.004 eV)**

**CC(C)(C)c1cccc(C(=O)CF)c1**

{"conformer": "1", "shape": "C1-C2-C5-C6 0°; C8-C9-C10-O11 -13°; C9-C10-C12-F13 -42°", "energy_above_the_lowest_ev": 0.000}
{"conformer": "2", "shape": "C1-C2-C5-C6 -1°; C8-C9-C10-O11 -164°; C9-C10-C12-F13 41°", "energy_above_the_lowest_ev": 0.000}
{"conformer": "3", "shape": "C1-C2-C5-C6 180°; C8-C9-C10-O11 0°; C9-C10-C12-F13 180°", "energy_above_the_lowest_ev": 0.018}

**CC(C)(C)c1cccc(C(=O)CS)c1**

{"conformer": "1", "shape": "C1-C2-C5-C6 -3°; C8-C9-C10-O11 -8°; C9-C10-C12-S13 82°; C10-C12-S13-H29 57°", "energy_above_the_lowest_ev": 0.000}
{"conformer": "2", "shape": "C1-C2-C5-C6 0°; C8-C9-C10-O11 -179°; C9-C10-C12-S13 179°; C10-C12-S13-H29 2°", "energy_above_the_lowest_ev": 0.001}
{"conformer": "3", "shape": "C1-C2-C5-C6 177°; C8-C9-C10-O11 -1°; C9-C10-C12-S13 -179°; C10-C12-S13-H29 0°", "energy_above_the_lowest_ev": 0.009}
{"conformer": "4", "shape": "C1-C2-C5-C6 -118°; C8-C9-C10-O11 3°; C9-C10-C12-S13 177°; C10-C12-S13-H29 6°", "energy_above_the_lowest_ev": 0.010}
{"conformer": "5", "shape": "C1-C2-C5-C6 179°; C8-C9-C10-O11 171°; C9-C10-C12-S13 -77°; C10-C12-S13-H29 64°", "energy_above_the_lowest_ev": 0.022}

**CC(C)CC(=O)c1cccc(C2CC2)c1**

{"conformer": "1", "shape": "C1-C2-C4-C5 168°; C2-C4-C5-O6 -11°; C4-C5-C7-C8 -174°; C10-C11-C12-C13 -144°", "energy_above_the_lowest_ev": 0.000}
{"conformer": "2", "shape": "C1-C2-C4-C5 70°; C2-C4-C5-O6 9°; C4-C5-C7-C8 176°; C10-C11-C12-C13 35°", "energy_above_the_lowest_ev": 0.001}
{"conformer": "3", "shape": "C1-C2-C4-C5 166°; C2-C4-C5-O6 -7°; C4-C5-C7-C8 0°; C10-C11-C12-C13 -131°", "energy_above_the_lowest_ev": 0.039}
{"conformer": "4", "shape": "C1-C2-C4-C5 -168°; C2-C4-C5-O6 11°; C4-C5-C7-C8 174°; C10-C11-C12-C13 126°", "energy_above_the_lowest_ev": 0.040}